**Computed electron affinities of radicals (gas phase, 298.15 K, machine-learned potential, ±0.6 kcal/mol)**

radical: anion | electron affinity (kcal/mol)
- [CH2]C(=O)Nc1ccc(CN)c(C#N)c1: [CH2-]C(=O)Nc1ccc(CN)c(C#N)c1 | 53.5
- CC(=O)[N]c1ccc(CN)c(C#N)c1: CC(=O)[N-]c1ccc(CN)c(C#N)c1 | 74.0
- CC(=O)Nc1ccc(C[NH])c(C#N)c1: CC(=O)Nc1ccc(C[NH-])c(C#N)c1 | 33.1
- [CH2]C(=O)Nc1ccc(N(C)C)cc1NC(C)=O: [CH2-]C(=O)Nc1ccc(N(C)C)cc1NC(C)=O | 55.0
- CC(=O)[N]c1ccc(N(C)C)cc1NC(C)=O: CC(=O)[N-]c1ccc(N(C)C)cc1NC(C)=O | 59.8
- CC(=O)[N]c1cc(N(C)C)ccc1NC(C)=O: CC(=O)[N-]c1cc(N(C)C)ccc1NC(C)=O | 65.1
- [CH2]C(=O)Nc1cc(N(C)C)ccc1NC(C)=O: [CH2-]C(=O)Nc1cc(N(C)C)ccc1NC(C)=O | 54.0